Binding of pairs of molecules (calculated, isolated molecules, best geometry found, against the relaxed molecules far apart, from a machine-learned potential, ±0.4 kJ/mol)

pair	binding energy (kJ/mol)
fluorobenzene, Fc1ccccc1 with dimethyl disulfide, CSSC	16
BrC1=CCC1 with ammonia, N	13
methanethiol, CS with chloromethane, CCl	13
[SiH3][C@@H]1CO1 with methanol, CO	27
CC(C)(C)CCl with methylamine, CN	18
chlorobenzene, Clc1ccccc1 with toluene, Cc1ccccc1	20
C=C=CP(C)C with acetamide, CC(N)=O	22
OC=O with 2-hydroxypyridine, Oc1ccccn1	70
CSCC(C)=O with benzonitrile, N#Cc1ccccc1	20
CP(C)/C=N/O with ethylene oxide, C1CO1	28
CC(C)CCl with dimethylamine, CNC	17
formamide, NC=O with bromomethane, CBr	24

22
Fc1ccccc1 and CSSC, binding energy 16 kJ/mol
F -0.6512 2.3885 -0.3528
C 0.1352 1.6094 0.4098
C -0.3670 1.1293 1.6059
C 0.4561 0.3319 2.3957
C 1.7496 0.0306 1.9832
C 2.2235 0.5245 0.7717
C 1.4138 1.3202 -0.0315
H -1.3715 1.3867 1.9075
H 0.0834 -0.0492 3.3357
H 2.3846 -0.5856 2.6027
H 3.2269 0.2904 0.4460
H 1.7530 1.7079 -0.9801
C -2.4595 0.1228 -1.8932
S -1.9136 -1.3946 -2.7097
S 0.0900 -1.3724 -2.3811
C 0.2163 -2.0717 -0.7193
H -3.5339 0.1905 -2.0598
H -2.2647 0.0769 -0.8247
H -1.9638 0.9864 -2.3256
H 1.2796 -2.1535 -0.4988
H -0.2441 -1.4132 0.0134
H -0.2429 -3.0558 -0.6951

14
BrC1=CCC1 and N, binding energy 13 kJ/mol
Br 1.9135 1.2783 1.5270
C 0.8306 -0.1120 0.8891
C 1.0643 -1.1478 0.0786
C -0.3779 -1.6146 0.1713
C -0.6284 -0.3960 1.1190
H 1.9345 -1.5113 -0.4450
H -0.5217 -2.5869 0.6392
H -0.9371 -1.5637 -0.7615
H -0.8950 -0.6525 2.1422
H -1.3044 0.3544 0.7172
N -0.4975 1.8407 -1.4245
H -0.7353 2.4336 -2.2083
H -0.0993 2.4420 -0.7142
H 0.2537 1.2358 -1.7300

11
CS and CCl, binding energy 13 kJ/mol
C -0.2697 0.4192 1.8763
S 1.0550 -0.7640 1.5291
H 0.1168 1.3013 2.3768
H -0.9664 -0.0872 2.5390
H -0.7849 0.7051 0.9640
H 1.7329 0.0136 0.6782
C -0.2368 -0.4586 -2.0131
Cl 0.4397 1.1717 -1.7704
H 0.3662 -0.9660 -2.7563
H -0.1949 -0.9832 -1.0647
H -1.2579 -0.3518 -2.3589